**Calculated bond dissociation enthalpy by substituent (isolated molecules, 298.15 K, ±2 kJ/mol)**

substituent: molecule, product, bond dissociation enthalpy (kJ/mol)
- bromo: NCCC(N)CBr, NCC[C](N)CBr + [H], 350
- nitro: NCCC(N)C[N+](=O)[O-], NCC[C](N)C[N+](=O)[O-] + [H], 365
- methylthio: CSCC(N)CCN, CSC[C](N)CCN + [H], 370
- dimethylamino: CN(C)CC(N)CCN, CN(C)C[C](N)CCN + [H], 370
- amino: NCCC(N)CN, NCC[C](N)CN + [H], 372
- benzyl: NCCC(N)CCc1ccccc1, NCC[C](N)CCc1ccccc1 + [H], 374
- carboxy: NCCC(N)CC(=O)O, NCC[C](N)CC(=O)O + [H], 375
- vinyl: C=CCC(N)CCN, C=CC[C](N)CCN + [H], 376
- acetamido: CC(=O)NCC(N)CCN, CC(=O)NC[C](N)CCN + [H], 376
- hydroxy: NCCC(N)CO, NCC[C](N)CO + [H], 376
- formyl: NCCC(N)CC=O, NCC[C](N)CC=O + [H], 377
- methoxy: COCC(N)CCN, COC[C](N)CCN + [H], 378
- cyclopropyl: NCCC(N)CC1CC1, NCC[C](N)CC1CC1 + [H], 378
- acetyl: CC(=O)CC(N)CCN, CC(=O)C[C](N)CCN + [H], 378
- phenyl: NCCC(N)Cc1ccccc1, NCC[C](N)Cc1ccccc1 + [H], 378
- cyano: N#CCC(N)CCN, N#CC[C](N)CCN + [H], 378
- acetoxy: CC(=O)OCC(N)CCN, CC(=O)OC[C](N)CCN + [H], 379
- methoxycarbonyl: COC(=O)CC(N)CCN, COC(=O)C[C](N)CCN + [H], 382
- isopropyl: CC(C)CC(N)CCN, CC(C)C[C](N)CCN + [H], 382
- hydroxymethyl: NCCC(N)CCO, NCC[C](N)CCO + [H], 385